Calculated conformers (gas phase, atoms numbered as in the SMILES, hydrogens last, ±0.4 kJ/mol):

**C=Cc1cccc(NC(=O)CC(C)C)c1**

conformer	shape	energy above the lowest (kJ/mol)
1	C1-C2-C3-C4 -179°; C6-C7-N8-C9 179°; C7-N8-C9-O10 1°; N8-C9-C11-C12 -128°; C9-C11-C12-C13 -174°	0.0
2	C1-C2-C3-C4 -11°; C6-C7-N8-C9 -179°; C7-N8-C9-O10 -1°; N8-C9-C11-C12 129°; C9-C11-C12-C13 -64°	1.2
3	C1-C2-C3-C4 7°; C6-C7-N8-C9 3°; C7-N8-C9-O10 2°; N8-C9-C11-C12 -138°; C9-C11-C12-C13 -172°	1.6
4	C1-C2-C3-C4 -9°; C6-C7-N8-C9 176°; C7-N8-C9-O10 3°; N8-C9-C11-C12 73°; C9-C11-C12-C13 180°	4.5
5	C1-C2-C3-C4 9°; C6-C7-N8-C9 173°; C7-N8-C9-O10 3°; N8-C9-C11-C12 100°; C9-C11-C12-C13 64°	6.1

**C=Cc1cccc(NC(=O)CC(F)(F)F)c1**

conformer	shape	energy above the lowest (kJ/mol)
1	C1-C2-C3-C4 179°; C6-C7-N8-C9 -179°; C7-N8-C9-O10 2°; N8-C9-C11-C12 55°; C9-C11-C12-F13 -69°	0.0
2	C1-C2-C3-C4 3°; C6-C7-N8-C9 -179°; C7-N8-C9-O10 2°; N8-C9-C11-C12 54°; C9-C11-C12-F13 52°	1.1
3	C1-C2-C3-C4 2°; C6-C7-N8-C9 0°; C7-N8-C9-O10 1°; N8-C9-C11-C12 54°; C9-C11-C12-F13 52°	1.2
4	C1-C2-C3-C4 171°; C6-C7-N8-C9 0°; C7-N8-C9-O10 1°; N8-C9-C11-C12 54°; C9-C11-C12-F13 172°	1.3
5	C1-C2-C3-C4 178°; C6-C7-N8-C9 -178°; C7-N8-C9-O10 0°; N8-C9-C11-C12 176°; C9-C11-C12-F13 -60°	8.8

**C=Cc1cccc(NC(=O)CCC)c1**

conformer	shape	energy above the lowest (kJ/mol)
1	C1-C2-C3-C4 -176°; C6-C7-N8-C9 -178°; C7-N8-C9-O10 -3°; N8-C9-C11-C12 149°; C9-C11-C12-C13 -67°	0.0
2	C1-C2-C3-C4 5°; C6-C7-N8-C9 -4°; C7-N8-C9-O10 3°; N8-C9-C11-C12 -148°; C9-C11-C12-C13 67°	1.4
3	C1-C2-C3-C4 -175°; C6-C7-N8-C9 8°; C7-N8-C9-O10 -2°; N8-C9-C11-C12 146°; C9-C11-C12-C13 -66°	1.5
4	C1-C2-C3-C4 -8°; C6-C7-N8-C9 179°; C7-N8-C9-O10 2°; N8-C9-C11-C12 179°; C9-C11-C12-C13 -179°	3.4
5	C1-C2-C3-C4 175°; C6-C7-N8-C9 179°; C7-N8-C9-O10 3°; N8-C9-C11-C12 76°; C9-C11-C12-C13 58°	3.6

**C=Cc1cccc(NC(=O)CCN)c1**

conformer	shape	energy above the lowest (kJ/mol)
1	C1-C2-C3-C4 179°; C6-C7-N8-C9 -180°; C7-N8-C9-O10 0°; N8-C9-C11-C12 38°; C9-C11-C12-N13 -71°; hydrogen bond N8-H···N13 1.98 Å	0.0
2	C1-C2-C3-C4 172°; C6-C7-N8-C9 1°; C7-N8-C9-O10 0°; N8-C9-C11-C12 37°; C9-C11-C12-N13 -71°; hydrogen bond N8-H···N13 1.98 Å	1.3
3	C1-C2-C3-C4 -176°; C6-C7-N8-C9 171°; C7-N8-C9-O10 3°; N8-C9-C11-C12 79°; C9-C11-C12-N13 -63°	9.0
4	C1-C2-C3-C4 -7°; C6-C7-N8-C9 178°; C7-N8-C9-O10 1°; N8-C9-C11-C12 -169°; C9-C11-C12-N13 65°	9.1
5	C1-C2-C3-C4 -166°; C6-C7-N8-C9 1°; C7-N8-C9-O10 0°; N8-C9-C11-C12 170°; C9-C11-C12-N13 -65°	9.5

**C=Cc1cccc(NC(=O)CCO)c1**

conformer	shape	energy above the lowest (kJ/mol)
1	C1-C2-C3-C4 175°; C6-C7-N8-C9 -173°; C7-N8-C9-O10 -3°; N8-C9-C11-C12 168°; C9-C11-C12-O13 65°; hydrogen bond O13-H···O10 2.08 Å	0.0
2	C1-C2-C3-C4 -5°; C6-C7-N8-C9 -175°; C7-N8-C9-O10 -3°; N8-C9-C11-C12 168°; C9-C11-C12-O13 65°; hydrogen bond O13-H···O10 2.08 Å	1.0
3	C1-C2-C3-C4 3°; C6-C7-N8-C9 7°; C7-N8-C9-O10 -3°; N8-C9-C11-C12 170°; C9-C11-C12-O13 65°; hydrogen bond O13-H···O10 2.09 Å	1.2
4	C1-C2-C3-C4 -169°; C6-C7-N8-C9 8°; C7-N8-C9-O10 -3°; N8-C9-C11-C12 170°; C9-C11-C12-O13 65°; hydrogen bond O13-H···O10 2.09 Å	1.4
5	C1-C2-C3-C4 177°; C6-C7-N8-C9 -178°; C7-N8-C9-O10 1°; N8-C9-C11-C12 43°; C9-C11-C12-O13 -72°; hydrogen bond N8-H···O13 1.98 Å	3.2

**C=Cc1cccc(NC(=O)CCl)c1**

conformer	shape	energy above the lowest (kJ/mol)
1	C1-C2-C3-C4 -178°; C6-C7-N8-C9 177°; C7-N8-C9-O10 0°; N8-C9-C11-Cl12 1°	0.0
2	C1-C2-C3-C4 3°; C6-C7-N8-C9 -178°; C7-N8-C9-O10 1°; N8-C9-C11-Cl12 -1°	1.1
3	C1-C2-C3-C4 3°; C6-C7-N8-C9 -2°; C7-N8-C9-O10 0°; N8-C9-C11-Cl12 1°	1.3
4	C1-C2-C3-C4 -169°; C6-C7-N8-C9 -2°; C7-N8-C9-O10 0°; N8-C9-C11-Cl12 -1°	1.4